## Isomers, calculated (gas phase, 298.15 K)

### C5H7BrOS (±0.016 eV)

isomer,relative enthalpy (eV)
CS/C=C/C(=O)CBr,0.000
CSCC(=O)/C=C/Br,0.099
CS/C=C\[C@@H](Br)C=O,0.280
C=C[C@@H](O)S/C=C\Br,0.748
C=CO[C@@H](S)/C=C/Br,1.030
C[S@@](=O)/C=C/C=C/Br,1.176
C[S@@](=O)C=C=CCBr,1.812
C[S@@](=O)[C@@H]1[C@@H]2[C@@H](Br)[C@@H]21,2.384

### C11H18F3NO5S (±0.013 eV)

isomer,relative enthalpy (eV)
CO[C@@H]1CC[C@@H](S)[C@](OC)(OC(F)(F)F)[C@](C)([N+](=O)[O-])C1,0.000
CO[C@@H]1CC[C@@H](S)[C@@](OC)(OC(F)(F)F)[C@](C)([N+](=O)[O-])C1,0.028
CO[C@@H]1CC[C@@H](S)[C@](OC)(OC(F)(F)F)[C@@](C)([N+](=O)[O-])C1,0.049
CO[C@@H]1CC[C@@H](S)[C@@](OC)(OC(F)(F)F)[C@@](C)([N+](=O)[O-])C1,0.077

### C11H14N2O (±0.01 eV)

isomer,relative enthalpy (eV)
CC(=O)N[C@@H]1C[C@H]1c1ccc(N)cc1,0.000
CC(=O)N[C@@H]1C[C@@H]1c1ccc(N)cc1,0.004

### C8H11NO2S3 (±0.03 eV)

isomer,relative enthalpy (eV)
CC(=O)N1[C@@H](C=O)S[C@@H]2CSCS[C@@H]21,0.000
CS(=O)(=O)CSSCc1ccncc1,0.123
CSCNS(=O)(=O)c1cccc(S)c1,0.281
CSc1cccc(S(=O)(=O)NCS)c1,0.292

### C12H15NO2 (±0.011 eV)

isomer,relative enthalpy (eV)
CC(C)COC(=O)/C=C/c1ccncc1,0.000
CC(C)COC(=O)/C=C\c1ccncc1,0.172

### C11H17N3O4S2 (±0.013 eV)

isomer,relative enthalpy (eV)
CN[C@@H]1CCS[C@@H](S(=O)(=O)COC(=O)c2cnc[nH]2)C1,0.000
CN[C@@H]1CCS[C@H](S(=O)(=O)COC(=O)c2cnc[nH]2)C1,0.151

### C6H12O (±0.007 eV)

isomer,relative enthalpy (eV)
CCC/C=C/OC,0.000
CCC/C=C\OC,0.058

### C13H16N4O4 (±0.013 eV)

isomer,relative enthalpy (eV)
Nc1cc(NO)ccc1/C=N/[C@@H]1C[C@@H]2CO[C@]2([N+](=O)[O-])C1,0.000
Nc1cc(NO)ccc1/C=N/[C@@H]1C[C@H]2CO[C@@]2([N+](=O)[O-])C1,0.012
Nc1cc(NO)ccc1/C=N/[C@@H]1C[C@H]2CO[C@]2([N+](=O)[O-])C1,1.366
Nc1cc(NO)ccc1/C=N/[C@@H]1C[C@@H]2CO[C@@]2([N+](=O)[O-])C1,1.386